**Bond dissociation enthalpy by substituent (computed, isolated molecules, 298.15 K, machine-learned potential, ±0.5 kcal/mol)**

substituent	molecule	product	bond dissociation enthalpy (kcal/mol)
vinyl	C=CC(NC(=O)c1ccccc1)C(C)=O	C=C[CH]C(C)=O + [NH]C(=O)c1ccccc1	75.0
mercapto	CC(=O)C(S)NC(=O)c1ccccc1	CC(=O)[CH]S + [NH]C(=O)c1ccccc1	76.9
ethynyl	C#CC(NC(=O)c1ccccc1)C(C)=O	C#C[CH]C(C)=O + [NH]C(=O)c1ccccc1	77.0
dimethylamino	CC(=O)C(NC(=O)c1ccccc1)N(C)C	CC(=O)[CH]N(C)C + [NH]C(=O)c1ccccc1	78.3
hydroxy	CC(=O)C(O)NC(=O)c1ccccc1	CC(=O)[CH]O + [NH]C(=O)c1ccccc1	81.0
methylthio	CSC(NC(=O)c1ccccc1)C(C)=O	CS[CH]C(C)=O + [NH]C(=O)c1ccccc1	81.1
methoxy	COC(NC(=O)c1ccccc1)C(C)=O	CO[CH]C(C)=O + [NH]C(=O)c1ccccc1	84.7
cyclopropyl	CC(=O)C(NC(=O)c1ccccc1)C1CC1	CC(=O)[CH]C1CC1 + [NH]C(=O)c1ccccc1	85.7
formyl	CC(=O)C(C=O)NC(=O)c1ccccc1	CC(=O)[CH]C=O + [NH]C(=O)c1ccccc1	86.7
chloro	CC(=O)C(Cl)NC(=O)c1ccccc1	CC(=O)[CH]Cl + [NH]C(=O)c1ccccc1	86.9
methoxycarbonyl	COC(=O)C(NC(=O)c1ccccc1)C(C)=O	COC(=O)[CH]C(C)=O + [NH]C(=O)c1ccccc1	87.7
acetoxy	CC(=O)OC(NC(=O)c1ccccc1)C(C)=O	CC(=O)[CH]OC(C)=O + [NH]C(=O)c1ccccc1	87.9
methyl	CC(=O)C(C)NC(=O)c1ccccc1	C[CH]C(C)=O + [NH]C(=O)c1ccccc1	87.9
tert-butyl	CC(=O)C(NC(=O)c1ccccc1)C(C)(C)C	CC(=O)[CH]C(C)(C)C + [NH]C(=O)c1ccccc1	88.0
carboxy	CC(=O)C(NC(=O)c1ccccc1)C(=O)O	CC(=O)[CH]C(=O)O + [NH]C(=O)c1ccccc1	88.5
carbamoyl	CC(=O)C(NC(=O)c1ccccc1)C(N)=O	CC(=O)[CH]C(N)=O + [NH]C(=O)c1ccccc1	88.9
bromo	CC(=O)C(Br)NC(=O)c1ccccc1	CC(=O)[CH]Br + [NH]C(=O)c1ccccc1	88.9
ethyl	CCC(NC(=O)c1ccccc1)C(C)=O	CC[CH]C(C)=O + [NH]C(=O)c1ccccc1	89.1
hydroxymethyl	CC(=O)C(CO)NC(=O)c1ccccc1	CC(=O)[CH]CO + [NH]C(=O)c1ccccc1	90.2
methylsulfonyl	CC(=O)C(NC(=O)c1ccccc1)S(C)(=O)=O	CC(=O)[CH]S(C)(=O)=O + [NH]C(=O)c1ccccc1	94.7

substituent	molecule	product	bond dissociation enthalpy (kcal/mol)
2-furyl	NC(O)Cc1ccco1	NC(O)[CH]c1ccco1 + [H]	88.3
4-fluorophenyl	NC(O)Cc1ccc(F)cc1	NC(O)[CH]c1ccc(F)cc1 + [H]	91.3
4-pyridyl	NC(O)Cc1ccncc1	NC(O)[CH]c1ccncc1 + [H]	91.7
hydroxy	NC(O)CO	NC(O)[CH]O + [H]	93.5
formyl	NC(O)CC=O	NC(O)[CH]C=O + [H]	93.7
amino	NCC(N)O	N[CH]C(N)O + [H]	94.4
methylthio	CSCC(N)O	CS[CH]C(N)O + [H]	94.7
methoxy	COCC(N)O	CO[CH]C(N)O + [H]	96.8
methoxycarbonyl	COC(=O)CC(N)O	COC(=O)[CH]C(N)O + [H]	96.9
carboxy	NC(O)CC(=O)O	NC(O)[CH]C(=O)O + [H]	97.1
dihydroxyboryl	NC(O)CB(O)O	NC(O)[CH]B(O)O + [H]	97.4
silyl	NC(O)C[SiH3]	NC(O)[CH][SiH3] + [H]	98.4
methyl	CCC(N)O	C[CH]C(N)O + [H]	99.8
chloro	NC(O)CCl	NC(O)[CH]Cl + [H]	100.1
ethyl	CCCC(N)O	CC[CH]C(N)O + [H]	100.2
acetoxy	CC(=O)OCC(N)O	CC(=O)O[CH]C(N)O + [H]	101.1
methylsulfonyl	CS(=O)(=O)CC(N)O	CS(=O)(=O)[CH]C(N)O + [H]	102.3
H	CC(N)O	[CH2]C(N)O + [H]	102.5
cyanomethyl	N#CCCC(N)O	N#CC[CH]C(N)O + [H]	102.5
difluoromethyl	NC(O)CC(F)F	NC(O)[CH]C(F)F + [H]	103.5